Bond dissociation enthalpy by substituent, calculated (isolated molecules, 298.15 K, ±0.5 kcal/mol):

substituent: molecule | product | bond dissociation enthalpy (kcal/mol)
acetoxy: CC(=O)ON1CC(C#N)CC1=O | CC(=O)ON1CC(C#N)[CH]C1=O + [H] | 96.8
methoxycarbonyl: COC(=O)N1CC(C#N)CC1=O | COC(=O)N1CC(C#N)[CH]C1=O + [H] | 96.9
methylthio: CSN1CC(C#N)CC1=O | CSN1CC(C#N)[CH]C1=O + [H] | 97.1
mercapto: N#CC1CC(=O)N(S)C1 | N#CC1[CH]C(=O)N(S)C1 + [H] | 97.2
acetamido: CC(=O)NN1CC(C#N)CC1=O | CC(=O)NN1CC(C#N)[CH]C1=O + [H] | 97.6

acetyl: CCCNCC(C)=O | CC[CH]NCC(C)=O + [H] | 91.5
isopropyl: CCCNCC(C)C | CC[CH]NCC(C)C + [H] | 91.8
ethyl: CCCNCCC | CC[CH]NCCC + [H] | 91.8
trifluoromethyl: CCCNCC(F)(F)F | CC[CH]NCC(F)(F)F + [H] | 92.8
carbamoyl: CCCNCC(N)=O | CC[CH]NCC(N)=O + [H] | 93.1

H: NCCCO | [NH]CCCO + [H] | 100.4
methyl: CC(N)CCO | CC([NH])CCO + [H] | 101.1
benzyl: NC(CCO)Cc1ccccc1 | [NH]C(CCO)Cc1ccccc1 + [H] | 101.6
carboxymethyl: NC(CCO)CC(=O)O | [NH]C(CCO)CC(=O)O + [H] | 102.3
cyano: N#CC(N)CCO | N#CC([NH])CCO + [H] | 103.2